## Reaction enthalpies from bond strengths (calculated, isolated molecules, 298.15 K, bond dissociation enthalpies in kJ/mol, ±1.9 kJ/mol)

C=Cc1cocc1N + [H][H] -> N + C=Cc1ccoc1: ΔH -68.3 kJ/mol
  broken: N-C in C=Cc1cocc1N 446.4, H-H in [H][H] 435.4
  formed: N-H in N 448.6, C-H in C=Cc1ccoc1 501.5